Distorted molecules: calculated positions (bohr) and forces (hartree/bohr, ±0.00018); atoms in the order of the SMILES, hydrogens last

C[S@@](=O)[C@H](c1ccccc1)S(C)(=O)=O

Energy above the relaxed shape: 0.0112 hartree

atom x y z Fx Fy Fz
C1 2.212 4.950 -0.236 -0.0104 0.0366 0.0192
S2 -0.632 4.168 -1.944 0.0197 -0.0113 -0.0012
O3 0.227 2.900 -4.316 -0.0063 0.0055 0.0053
C4 -1.590 1.683 0.300 -0.0160 -0.0042 -0.0185
C5 0.254 -0.341 0.996 -0.0019 0.0132 0.0019
C6 0.415 -0.949 3.550 0.0163 -0.0200 0.0090
C7 2.167 -2.779 4.383 -0.0128 0.0144 -0.0346
C8 3.663 -3.938 2.538 0.0297 -0.0243 0.0276
C9 3.565 -3.290 0.007 -0.0135 0.0093 0.0004
C10 1.824 -1.468 -0.801 0.0050 -0.0101 0.0139
S11 -4.565 0.392 -0.924 0.0144 -0.0546 0.0407
C12 -3.756 -1.509 -3.538 -0.0162 0.0001 -0.0075
O13 -5.503 -1.239 1.095 0.0113 0.0162 -0.0225
O14 -6.064 2.398 -1.768 -0.0241 0.0400 -0.0153
H15 3.549 3.445 -0.025 0.0022 -0.0112 -0.0028
H16 1.645 5.707 1.679 0.0044 -0.0103 -0.0185
H17 3.063 6.564 -1.236 -0.0025 -0.0083 0.0004
H18 -2.325 2.722 1.910 0.0012 0.0008 0.0061
H19 -0.829 -0.107 4.921 -0.0028 0.0048 -0.0003
H20 2.296 -3.249 6.331 0.0019 -0.0045 0.0108
H21 5.101 -5.397 3.188 -0.0212 0.0202 -0.0110
H22 4.806 -4.195 -1.312 0.0030 -0.0023 -0.0048
H23 1.683 -0.927 -2.741 0.0008 0.0026 -0.0079
H24 -2.748 -0.350 -4.930 0.0009 -0.0055 0.0063
H25 -5.621 -2.090 -4.344 0.0148 0.0033 0.0085
H26 -2.734 -3.131 -2.812 0.0024 -0.0004 -0.0051

NC(=O)CBC(F)(F)F

Energy above the relaxed shape: 0.0131 hartree

atom x y z Fx Fy Fz
N1 -0.457 -3.440 -0.719 0.0344 0.0730 0.0089
C2 -0.048 -2.654 1.786 0.0191 0.0316 -0.0766
O3 -0.729 -3.851 3.505 -0.0169 -0.0282 0.0566
C4 1.244 0.057 1.936 0.0084 -0.0174 0.0015
B5 -0.756 1.918 0.852 0.0300 -0.0110 -0.0367
C6 -0.406 2.867 -2.108 0.0108 -0.0127 0.0172
F7 -2.586 3.006 -3.370 0.0074 -0.0030 -0.0052
F8 1.297 1.436 -3.502 -0.0211 0.0098 0.0079
F9 0.605 5.194 -2.031 -0.0008 0.0037 -0.0022
H10 -1.033 -5.127 -1.041 -0.0145 -0.0452 -0.0050
H11 0.572 -2.540 -2.107 -0.0124 -0.0115 0.0135
H12 3.116 0.000 0.962 -0.0187 0.0003 -0.0001
H13 1.682 0.299 3.920 -0.0053 0.0019 0.0048
H14 -2.519 2.645 1.830 -0.0205 0.0086 0.0154

C=C[C@@H](C#N)O/C=C/C#CC

Energy above the relaxed shape: 0.0452 hartree

atom x y z Fx Fy Fz
C1 -7.471 2.983 1.896 0.0190 0.0117 0.0139
C2 -4.988 2.964 2.494 -0.0600 -0.0041 -0.0246
C3 -3.197 1.311 1.114 -0.0032 -0.0430 0.0807
C4 -4.274 -0.362 -0.756 -0.0254 -0.0115 -0.0435
N5 -5.261 -1.505 -2.371 0.0147 0.0111 0.0236
O6 -1.358 2.849 0.432 0.0982 0.0340 -0.0527
C7 1.021 1.740 -0.264 -0.0733 -0.0795 0.0278
C8 1.360 -0.887 -0.161 0.0290 0.0578 -0.0140
C9 3.816 -1.769 -0.904 0.0907 -0.0482 -0.0104
C10 5.992 -2.772 -1.280 -0.1079 0.0542 0.0088
C11 8.422 -3.675 -2.151 -0.0216 -0.0465 0.0475
H12 -8.383 1.922 0.436 0.0034 -0.0099 -0.0049
H13 -8.670 4.261 2.897 -0.0064 0.0057 0.0049
H14 -4.324 4.351 3.817 0.0105 -0.0047 0.0046
H15 -2.394 -0.001 2.635 -0.0094 0.0062 -0.0139
H16 2.369 2.966 -0.954 0.0212 0.0275 -0.0088
H17 0.022 -2.301 0.359 -0.0100 -0.0002 0.0034
H18 9.521 -4.157 -0.476 0.0022 -0.0041 0.0006
H19 8.233 -5.389 -3.239 -0.0008 -0.0029 -0.0061
H20 9.468 -2.367 -3.058 0.0292 0.0464 -0.0368

C=C(/C=C\C(C)=O)c1ccc(N)cc1

Energy above the relaxed shape: 0.4349 hartree

atom x y z Fx Fy Fz
C1 -0.879 5.910 -0.193 0.0838 -0.0466 -0.0104
C2 -1.326 3.550 0.394 -0.0341 -0.0806 0.0509
C3 -3.892 2.771 1.835 0.0191 -0.0122 -0.0457
C4 -5.307 0.623 1.939 0.5151 0.0455 -0.3071
C5 -4.019 -1.705 0.424 -0.0719 -0.0845 0.1256
C6 -3.353 -1.727 -2.191 -0.0422 -0.6181 0.2426
O7 -4.147 -3.922 1.628 0.0102 0.1006 -0.0471
C8 0.663 1.477 0.271 -0.0150 0.0563 -0.0011
C9 2.273 1.526 -1.913 -0.0460 -0.0257 0.1124
C10 3.984 -0.187 -1.961 0.0550 -0.0754 0.0149
C11 4.284 -2.026 0.089 0.0956 -0.0272 -0.1340
N12 6.135 -3.894 -0.326 0.0478 0.0944 -0.1617
C13 2.958 -2.154 2.067 -0.0934 0.0543 0.1050
C14 1.095 -0.083 2.257 -0.0031 -0.0553 0.0203
H15 -2.122 7.213 -0.446 -0.0853 0.0800 -0.0016
H16 0.988 6.490 -0.779 0.0043 -0.0051 -0.0028
H17 -4.667 4.390 2.568 -0.0188 0.0370 0.0263
H18 -6.580 0.456 2.684 -0.4382 -0.0623 0.2577
H19 -1.424 -3.164 -1.980 -0.0464 0.0485 -0.0175
H20 -4.729 -3.308 -2.956 0.0237 0.0453 0.0015
H21 -3.141 -0.435 -2.792 0.0851 0.5304 -0.2693
H22 1.803 2.567 -3.325 -0.0240 0.0703 -0.0889
H23 4.998 -0.474 -3.654 0.0189 -0.0057 -0.0125
H24 6.258 -5.376 0.512 -0.0032 -0.1043 0.0701
H25 7.002 -4.309 -2.477 -0.0437 0.0261 0.0919
H26 3.285 -3.426 3.651 -0.0043 0.0010 -0.0082
H27 -0.246 -0.295 3.852 0.0107 0.0132 -0.0114

CC(=O)CCC(=O)/N=C/c1ccc(N)cc1

Energy above the relaxed shape: 0.3867 hartree

atom x y z Fx Fy Fz
C1 0.922 -8.838 -5.114 -0.1146 -0.1505 0.1197
C2 0.785 -6.401 -5.178 0.0345 0.2778 0.0644
O3 -0.878 -4.802 -4.867 -0.0176 -0.0439 -0.0194
C4 3.651 -4.799 -4.794 -0.0528 -0.0240 0.0026
C5 3.360 -2.181 -3.358 0.0183 0.0160 -0.0858
C6 2.197 -2.273 -0.846 0.0613 -0.1160 0.0464
O7 2.475 -4.695 0.204 -0.0384 0.1330 -0.0264
N8 1.834 0.122 0.157 -0.0666 0.0168 0.0472
C9 -0.422 0.619 1.368 0.0295 -0.1864 -0.0735
C10 -1.366 2.622 2.693 0.1783 0.0276 -0.0888
C11 -3.459 2.715 3.847 -0.1478 -0.1335 0.0157
C12 -4.484 4.628 4.866 0.0947 0.1466 0.0453
C13 -2.676 6.980 5.274 0.0339 -0.1688 -0.1094
N14 -3.596 8.935 6.164 -0.0720 0.2116 0.0245
C15 -0.247 6.813 4.017 -0.0108 0.0279 -0.0508
C16 0.360 4.617 2.357 -0.1258 0.0792 0.1370
H17 -0.880 -9.677 -5.645 -0.0035 -0.0043 -0.0013
H18 1.344 -9.737 -3.109 -0.0021 0.0275 -0.0397
H19 2.138 -9.305 -6.297 0.1173 -0.0590 -0.1022
H20 4.231 -4.791 -6.757 0.0153 0.0127 0.0006
H21 4.550 -6.252 -3.712 0.0211 0.0011 0.0064
H22 1.951 -0.988 -4.546 0.0283 -0.0144 0.0135
H23 5.423 -1.107 -3.489 -0.0564 -0.0249 0.0114
H24 -1.649 -1.469 1.100 0.0178 0.0660 0.0183
H25 -4.801 0.890 3.751 0.0343 0.0377 -0.0013
H26 -6.152 4.868 5.648 -0.0812 0.0006 0.0342
H27 -2.649 10.993 5.445 -0.0355 -0.0854 0.0321
H28 -5.643 9.122 6.042 0.0545 -0.0040 0.0091
H29 0.516 8.905 3.414 -0.0066 -0.0553 0.0236
H30 2.088 4.607 1.754 0.0926 -0.0117 -0.0533

Brc1ccc(-c2cccs2)[nH]1

Energy above the relaxed shape: 0.1528 hartree

atom x y z Fx Fy Fz
Br1 6.842 -2.484 4.143 0.0107 -0.0094 0.0212
C2 4.868 -1.279 1.653 0.0079 0.0358 -0.0878
C3 5.578 -0.258 -0.805 -0.0353 -0.0056 0.0492
C4 3.431 0.717 -1.951 -0.0443 -0.0613 0.1283
C5 1.312 0.036 -0.083 -0.0298 0.0839 -0.1798
C6 -1.395 0.373 -0.790 0.0168 -0.0690 0.1615
C7 -3.468 -0.415 1.265 0.1640 0.0017 -0.0084
C8 -5.609 0.429 0.268 -0.1012 -0.0686 0.1966
C9 -5.731 1.272 -1.866 -0.0041 0.1060 -0.2313
S10 -2.467 1.718 -3.242 -0.0726 0.0139 -0.0321
N11 2.307 -0.981 1.784 0.0647 -0.0609 0.1113
H12 7.394 0.045 -1.416 0.0405 -0.0017 -0.0117
H13 3.002 1.370 -3.652 -0.0083 0.0297 -0.0713
H14 -2.718 -1.083 3.267 -0.0295 0.0153 -0.0491
H15 -7.396 0.251 1.496 0.0236 0.0023 -0.0240
H16 -7.351 1.964 -3.060 0.0239 -0.0098 0.0188
H17 1.674 -1.541 3.454 -0.0271 -0.0020 0.0087

N#CC(=O)CB(O)O

Energy above the relaxed shape: 0.0680 hartree

atom x y z Fx Fy Fz
N1 4.717 0.063 -5.768 -0.1127 -0.0394 0.2049
C2 3.472 -0.376 -3.499 0.1132 0.0394 -0.2053
C3 2.084 -0.790 -1.111 -0.0006 0.0003 0.0004
O4 3.029 -2.130 0.486 0.0009 -0.0008 0.0006
C5 -0.417 0.507 -0.915 -0.0009 0.0007 -0.0010
B6 -1.809 0.343 1.744 0.0006 -0.0003 -0.0001
O7 -3.996 1.668 1.945 0.0000 0.0001 -0.0001
O8 -0.937 -1.016 3.725 -0.0006 0.0002 0.0001
H9 -1.633 -0.298 -2.385 0.0000 0.0000 0.0002
H10 -0.179 2.474 -1.498 -0.0001 0.0000 0.0001
H11 -4.747 1.486 3.585 -0.0002 0.0000 0.0002
H12 0.624 -1.859 3.313 0.0004 -0.0001 0.0000

OCc1ccc([SiH3])cc1

Energy above the relaxed shape: 0.2545 hartree

atom x y z Fx Fy Fz
O1 -1.880 3.650 -5.544 0.2433 0.1373 -0.0452
C2 0.052 2.017 -4.974 0.1411 -0.0061 -0.0242
C3 0.371 0.888 -2.243 -0.0349 0.0399 -0.1785
C4 0.712 -1.539 -2.073 0.0558 -0.0819 0.0754
C5 1.202 -2.427 0.314 -0.0697 -0.0808 0.1272
C6 0.030 -1.082 2.762 0.0683 0.0464 -0.1375
Si7 -0.130 -2.293 5.814 0.0636 -0.0792 0.0045
C8 -0.170 1.551 2.122 -0.0755 -0.0347 0.0446
C9 -0.565 2.181 -0.484 -0.0077 0.1790 0.1552
H10 -3.135 2.859 -5.293 -0.2599 -0.1483 0.0463
H11 0.773 0.408 -6.391 -0.0411 0.0262 0.0197
H12 2.146 3.215 -5.377 -0.0603 -0.0218 0.0181
H13 1.280 -2.841 -3.346 0.0109 -0.0281 -0.0591
H14 1.372 -4.815 1.077 0.0040 0.0722 -0.0414
H15 1.222 -0.856 7.510 0.0154 0.0296 0.0300
H16 -2.494 -2.922 6.566 -0.0530 -0.0089 0.0173
H17 1.523 -4.981 5.851 -0.0242 0.0335 -0.0025
H18 -1.084 2.718 3.791 0.0244 -0.0104 -0.0412
H19 -0.831 4.486 -0.632 -0.0007 -0.0637 -0.0089